## Computed conformers of c1cc2c3c(ccc2nn1)CCCCS3 (isolated molecules, atoms numbered as in the SMILES, hydrogens last, ±0.4 kJ/mol)

{"conformer": "1", "shape": "differs in other angles", "delta_e_kj_per_mol": 0.0}
{"conformer": "2", "shape": "differs in other angles", "delta_e_kj_per_mol": 7.4}
{"conformer": "3", "shape": "differs in other angles", "delta_e_kj_per_mol": 13.4}